Calculated positions (Å), relaxed molecules. Atoms in no particular order

atom x y z
H1 0.087 1.819 1.730
H2 -1.674 2.766 0.512
O3 4.155 0.901 0.066
H4 -1.145 -0.951 1.166
C5 -0.411 -0.300 1.636
C6 0.553 -2.253 -0.504
H7 2.631 -0.871 -1.580
C8 2.461 -0.641 -0.526
O9 0.914 -0.636 1.233
N10 -3.629 1.762 -0.713
H11 -0.880 -3.537 -1.360
H12 3.098 -1.295 0.067
H13 -3.493 2.751 -0.772
H14 4.330 1.846 0.153
H15 -0.439 -0.453 2.715
H16 0.389 -0.133 -0.706
C17 -0.573 -2.520 -1.164
C18 -1.664 1.688 0.631
H19 1.180 -3.057 -0.135
C20 -0.666 1.146 1.337
C21 1.005 -0.864 -0.174
O22 2.152 1.750 -0.457
O23 -2.890 -0.263 -0.059
H24 -1.227 -1.727 -1.500
C25 2.863 0.791 -0.303
H26 -4.367 1.332 -1.240
C27 -2.757 0.950 -0.054

Bonds of each atom but hydrogen, with their lengths:
O3: H14 0.965, C25 1.348
C5: H4 1.088, O9 1.425, H15 1.090, C20 1.498
C6: C17 1.332, H19 1.084, C21 1.498
C8: H7 1.092, H12 1.089, C21 1.514, C25 1.504
O9: C5 1.425, C21 1.428
N10: H13 1.000, H26 1.004, C27 1.362
C17: C6 1.332, H11 1.080, H24 1.081
C18: H2 1.085, C20 1.337, C27 1.486
C20: H1 1.084, C5 1.498, C18 1.337
C21: C6 1.498, C8 1.514, O9 1.428, H16 1.094
O22: C25 1.204
O23: C27 1.220
C25: O3 1.348, C8 1.504, O22 1.204
C27: N10 1.362, C18 1.486, O23 1.220

Double bonds: C6=C17, C18=C20, O22=C25, O23=C27

C21 [C@H]: H16, C8, O9 anticlockwise seen from C6
C20=C18 Z: C5 and C27 on the same side

SMILES: C=C[C@H](CC(=O)O)OC/C=C\C(N)=O

Atoms in the order of the SMILES: C17, C6, C21, C8, C25, O22, O3, O9, C5, C20, C18, C27, N10, O23


atom x y z
H1 -0.590 1.247 -2.304
C2 2.031 -1.472 1.145
N3 -0.513 0.965 -0.205
H4 -2.561 1.120 -0.018
H5 2.088 -2.538 0.951
H6 -1.796 -0.052 1.057
C7 0.624 0.253 0.112
H8 1.536 0.728 -0.230
C9 -0.453 1.815 -1.380
H10 2.837 -0.965 0.622
H11 0.510 2.317 -1.408
C12 0.711 -0.896 0.803
H13 -1.234 2.571 -1.316
Cl14 2.403 -1.308 2.912
C15 -1.784 0.362 0.054
S16 -2.307 -0.936 -1.139
H17 -0.165 -1.410 1.177
H18 -1.336 -1.803 -0.834

Bonds of each atom but hydrogen, with their lengths:
C2: H5 1.085, H10 1.086, C12 1.480, Cl14 1.813
N3: C7 1.378, C9 1.451, C15 1.430
C7: N3 1.378, H8 1.084, C12 1.344
C9: H1 1.093, N3 1.451, H11 1.086, H13 1.089
C12: C2 1.480, C7 1.344, H17 1.082
Cl14: C2 1.813
C15: N3 1.430, H4 1.088, H6 1.085, S16 1.839
S16: C15 1.839, H18 1.337

Double bond: C7=C12

C7=C12 E: N3 and C2 on opposite sides

SMILES: CN(/C=C/CCl)CS

Atoms in the order of the SMILES: C9, N3, C7, C12, C2, Cl14, C15, S16